Spiral of single atoms of Al and O, Al14O15, calculated

Start (Å):
O -0.46 0.91 -0.02
Al -1.83 -0.09 0.07
O -1.44 -1.75 0.01
Al 0.22 -2.80 0.07
O 1.91 -2.20 0.01
Al 3.20 -1.03 -0.09
O 3.68 0.77 -0.01
Al 3.03 2.43 0.00
O 1.84 3.75 0.04
Al -0.06 4.51 -0.03
O -1.76 4.32 0.01
Al -3.37 3.41 0.06
O -4.55 2.06 0.01
Al -5.20 0.43 0.04
O -5.20 -1.47 0.01
Al -4.81 -3.22 0.05
O -3.55 -4.64 -0.02
Al -2.03 -5.64 -0.12
O -0.26 -6.21 0.03
Al 1.54 -6.14 -0.00
O 3.33 -5.69 -0.01
Al 4.77 -4.54 -0.02
O 6.05 -3.24 0.10
Al 6.75 -1.60 0.05
O 7.09 0.43 0.05
Al 7.08 2.21 0.02
O 6.43 3.95 -0.02
Al 5.22 5.35 -0.04
O 3.97 6.63 -0.02

Relaxed: Al14O15
Energy released: 588 kcal/mol, ±2%

Tree of single atoms of N, N12

Start (Å):
N 0.04 0.05 0.04
N 0.05 1.41 -0.01
N 0.06 3.04 0.07
N 0.14 4.42 -0.01
N -0.03 5.98 -0.08
N 0.11 7.38 0.06
N -3.27 3.24 0.00
N -1.66 2.69 0.04
N 1.63 2.67 0.14
N 3.24 3.14 0.01
N -2.18 5.91 0.00
N 2.03 5.83 -0.02

Relaxed: 5 N2 (nitrogen) and 2 N
Energy released: 807 kcal/mol, ±2%

Wheel of single atoms of Ca and F, Ca13F14

Start (Å):
F 6.72 -0.04 -0.05
Ca 6.13 2.18 -0.06
F 5.10 4.24 0.05
Ca 3.43 5.82 -0.04
F 1.01 6.43 -0.02
Ca -1.07 6.49 -0.03
F -3.37 5.86 -0.04
Ca -5.10 4.27 0.09
F -6.18 2.30 0.07
Ca -6.70 -0.08 -0.07
F -6.27 -2.26 -0.03
Ca -5.01 -4.20 -0.04
F -3.48 -5.99 0.00
Ca -1.09 -6.41 -0.08
F 1.20 -6.47 -0.03
Ca 3.49 -5.86 0.04
F 5.01 -4.23 0.05
Ca 6.08 -2.22 -0.00
F -4.40 0.11 -0.08
Ca -2.25 -0.01 0.06
F -0.06 0.02 -0.08
Ca 2.34 -0.09 -0.01
F 4.47 -0.14 -0.03
Ca -0.06 -4.59 0.03
F 0.01 -2.19 -0.02
Ca -0.06 2.35 -0.03
F 0.06 4.50 -0.04

Relaxed: Ca13F14
Energy released: 387 kcal/mol, ±2%

Relaxed positions (Å):
F 5.79 1.55 0.40
Ca 3.90 2.57 -0.04
F 2.97 2.56 1.88
Ca 1.07 1.54 1.91
F -0.79 1.66 3.01
Ca -2.23 1.83 1.41
F -3.54 3.36 0.58
Ca -3.71 3.16 -1.52
F -5.31 1.80 -2.00
Ca -4.82 -0.24 -1.54
F -5.25 -1.72 -0.06
Ca -3.74 -1.83 1.45
F -3.63 -3.64 2.62
Ca -1.94 -4.88 2.45
F 2.24 -3.71 0.83
Ca 4.14 -3.34 -0.02
F 5.94 -2.26 0.42
Ca 5.67 -0.36 -0.54
F -3.17 -1.06 -2.62
Ca -1.34 -0.33 -1.76
F 0.41 0.86 -2.49
Ca 2.20 -0.23 -1.66
F 4.15 0.86 -1.59
Ca 0.58 -2.34 0.78
F 0.41 -1.68 -1.36
Ca 0.29 2.91 -1.52
F -0.34 2.73 0.58

Heated to 2200 K, 1.5 ps at each temperature: Ca12F13 and CaF